## Reaction energies (computed, isolated molecules, 298.15 K, machine-learned potential, ±3 kJ/mol)

reaction	type	reaction enthalpy (kJ/mol)	ΔG (kJ/mol)	log10 K
O=C(O)C(Cc1ccccc1)NC(F)F + CO = COC(=O)C(Cc1ccccc1)NC(F)F + O	esterification with methanol	-22.9	-18.1	3.2
O=C(O)C(Cc1ccccc1)NC(F)F + CN = CNC(=O)C(Cc1ccccc1)NC(F)F + O	condensation of the acid with methylamine	-33.7	-30.4	5.3
FC(F)(F)Oc1ccc2ccncc2c1 + ClCl = FC(F)(F)Oc1ccc2ccnc(Cl)c2c1 + Cl	chlorination of the aromatic ring	-129.3	-126.5	22.2
FC(F)(F)Oc1ccc2ccncc2c1 + ClCl = FC(F)(F)Oc1ccc2cc(Cl)ncc2c1 + Cl	chlorination of the aromatic ring	-125.4	-122.9	21.5
CC(CS(C)(=O)=O)OC(=O)CCN + ClCl = CS(=O)(=O)CC(CCl)OC(=O)CCN + Cl	chlorination of a saturated carbon	-108.1	-104.9	18.4
CC(CS(C)(=O)=O)OC(=O)CCN + C = CC(C)OC(=O)CCN + CS(C)(=O)=O	exchange of groups with methane	9.1	-1.6	0.3
NNC1C(Cl)CSC1Br + Cl = NNC1C(Cl)CSC1Cl + Br	exchange of bromine for chlorine	14.9	15.1	-2.6
NNC1C(Cl)CSC1Br = NNC1=CCSC1Br + Cl	loss of hydrogen chloride	30.9	-15.9	2.8
COCC(=O)OCN + C = CC(=O)OCN + COC	exchange of groups with methane	8.1	-1.4	0.3
COCC(=O)OCN + ClCl = COC(Cl)C(=O)OCN + Cl	chlorination of a saturated carbon	-124.1	-122.4	21.4
O=CC1CC(C2CC2)CO1 + C#N = N#CC(O)C1CC(C2CC2)CO1	addition of hydrogen cyanide to the carbonyl group	-71.6	-22.4	3.9
O=CC1CC(C2CC2)CO1 + C = C=O + CC1CC(C2CC2)CO1	exchange of groups with methane	35.9	32.5	-5.7